## Conformers, calculated (gas phase, atoms numbered as in the SMILES, hydrogens last, machine-learned potential, ±0.1 kcal/mol)

### CCC/C=C\C=O

conformer: shape | energy above the lowest (kcal/mol)
- 1: C1-C2-C3-C4 67°; C2-C3-C4-C5 -114°; C4-C5-C6-O7 180° | 0.00
- 2: C1-C2-C3-C4 -176°; C2-C3-C4-C5 -112°; C4-C5-C6-O7 179° | 0.07
- 3: C1-C2-C3-C4 -60°; C2-C3-C4-C5 -102°; C4-C5-C6-O7 180° | 0.74
- 4: C1-C2-C3-C4 179°; C2-C3-C4-C5 90°; C4-C5-C6-O7 -15° | 0.91
- 5: C1-C2-C3-C4 -67°; C2-C3-C4-C5 109°; C4-C5-C6-O7 -12° | 1.22

### CCC/C=C\CC(C)=O

- 1: C1-C2-C3-C4 179°; C2-C3-C4-C5 109°; C4-C5-C6-C7 -74°; C5-C6-C7-C8 -69° | 0.00
- 2: C1-C2-C3-C4 -66°; C2-C3-C4-C5 122°; C4-C5-C6-C7 -81°; C5-C6-C7-C8 -59° | 0.00
- 3: C1-C2-C3-C4 68°; C2-C3-C4-C5 -110°; C4-C5-C6-C7 -106°; C5-C6-C7-C8 79° | 0.22
- 4: C1-C2-C3-C4 177°; C2-C3-C4-C5 109°; C4-C5-C6-C7 106°; C5-C6-C7-C8 -78° | 0.33

### CCC/C=C/CCl

- 1: C1-C2-C3-C4 64°; C2-C3-C4-C5 -120°; C4-C5-C6-Cl7 -116° | 0.00
- 2: C1-C2-C3-C4 180°; C2-C3-C4-C5 -119°; C4-C5-C6-Cl7 -118° | 0.03
- 3: C1-C2-C3-C4 179°; C2-C3-C4-C5 117°; C4-C5-C6-Cl7 -118° | 0.08
- 4: C1-C2-C3-C4 -65°; C2-C3-C4-C5 117°; C4-C5-C6-Cl7 -117° | 0.17
- 5: C1-C2-C3-C4 -180°; C2-C3-C4-C5 -1°; C4-C5-C6-Cl7 -118° | 0.31

### CCC/C=C/CF

- 1: C1-C2-C3-C4 179°; C2-C3-C4-C5 115°; C4-C5-C6-F7 -121° | 0.00
- 2: C1-C2-C3-C4 65°; C2-C3-C4-C5 -122°; C4-C5-C6-F7 -120° | 0.01
- 3: C1-C2-C3-C4 -180°; C2-C3-C4-C5 -2°; C4-C5-C6-F7 -121° | 0.21
- 4: C1-C2-C3-C4 64°; C2-C3-C4-C5 112°; C4-C5-C6-F7 -121° | 0.60
- 5: C1-C2-C3-C4 -72°; C2-C3-C4-C5 -9°; C4-C5-C6-F7 119° | 1.10

### CCC/C=C\CF

- 1: C1-C2-C3-C4 68°; C2-C3-C4-C5 -106°; C4-C5-C6-F7 -123° | 0.00
- 2: C1-C2-C3-C4 -69°; C2-C3-C4-C5 117°; C4-C5-C6-F7 -125° | 0.03
- 3: C1-C2-C3-C4 177°; C2-C3-C4-C5 120°; C4-C5-C6-F7 -123° | 0.10
- 4: C1-C2-C3-C4 -178°; C2-C3-C4-C5 -113°; C4-C5-C6-F7 -128° | 0.19
- 5: C1-C2-C3-C4 61°; C2-C3-C4-C5 103°; C4-C5-C6-F7 122° | 0.69

### CCC/C=C\CN

- 1: C1-C2-C3-C4 66°; C2-C3-C4-C5 -113°; C4-C5-C6-N7 113°; C5-C6-N7-H19 61° | 0.00
- 2: C1-C2-C3-C4 69°; C2-C3-C4-C5 -107°; C4-C5-C6-N7 -125°; C5-C6-N7-H19 -178° | 0.17
- 3: C1-C2-C3-C4 -177°; C2-C3-C4-C5 -116°; C4-C5-C6-N7 118°; C5-C6-N7-H19 -54° | 0.31
- 4: C1-C2-C3-C4 -177°; C2-C3-C4-C5 -108°; C4-C5-C6-N7 -119°; C5-C6-N7-H19 -178° | 0.34
- 5: C1-C2-C3-C4 -60°; C2-C3-C4-C5 -99°; C4-C5-C6-N7 -124°; C5-C6-N7-H19 65° | 0.82